# Boat cut from silicon, H26Si20, heated, 1.5 ps at each temperature, computed

temperature (K)  bonds left from before heating  pieces  outcome
300              100%                            1       holds its shape
700              100%                            1       holds its shape
1100             100%                            1       bends but holds
1600             100%                            1       bends but holds
2200             100%                            1       bends but holds

Relaxed (Å):
Si (-0.94, -1.57, 1.85); Si (0.36, -2.84, 3.30); Si (0.47, -0.30, 0.48); Si (0.15, 0.54, 5.09); Si (2.17, -1.59, -0.48); Si (1.58, -1.15, 4.32); Si (1.94, 1.34, 1.31); Si (1.49, 1.78, 6.55); Si (2.68, 0.01, -2.12); Si (3.03, -0.07, 2.82); Si (2.62, 0.10, 7.71); Si (3.93, -1.38, 1.09); Si (3.29, -1.26, 5.94); Si (3.40, 1.58, -0.54); Si (5.21, -2.98, 2.19); Si (5.24, 0.31, 0.12); Si (4.72, -0.10, 4.48); Si (6.35, -1.59, 3.70); Si (6.80, 1.33, 1.52); Si (7.99, -0.36, 2.59); H (-1.76, -2.41, 0.95); H (-1.85, -0.71, 2.65); H (1.26, -3.74, 2.54); H (-0.45, -3.64, 4.24); H (-0.34, 0.29, -0.62); H (-0.37, 1.35, 3.96); H (-1.00, -0.03, 5.83); H (1.82, -2.96, -0.91); H (1.32, 2.59, 1.81); H (0.74, 2.71, 7.42); H (2.48, 2.54, 5.75); H (3.78, -0.33, -3.05); H (1.47, 0.35, -2.90); H (3.77, 0.59, 8.51); H (1.69, -0.61, 8.61); H (3.79, -2.60, 6.32); H (3.64, 2.97, -1.00); H (6.14, -3.72, 1.31); H (4.35, -3.94, 2.91); H (5.96, -0.20, -1.07); H (5.30, 1.17, 5.00); H (6.91, -2.37, 4.83); H (6.10, 2.13, 2.54); H (7.66, 2.23, 0.71); H (8.97, 0.18, 3.56); H (8.72, -1.19, 1.60)

---

# Dog cut from zinc oxide, Zn17O17, heated, 1.5 ps at each temperature

temperature (K)	bonds left from before heating	pieces	outcome
300	100%	1	bends but holds
700	98%	1	bends but holds
1100	86%	1	bends but holds
1600	75%	1	rearranges
2200	61%	1	loses its order

Relaxed (Å):
O -4.79 3.62 2.05
Zn -4.03 2.69 0.70
O -4.97 1.98 -0.88
O -8.26 2.23 -2.13
Zn -3.34 1.28 -1.64
Zn -6.60 2.10 -1.50
O -2.62 0.42 -3.05
O -2.47 1.97 0.00
Zn -0.82 0.56 -2.95
Zn -0.67 1.99 -0.28
O 0.09 2.02 -2.01
Zn 1.50 0.86 -1.53
O 0.81 -0.50 -2.81
O 0.91 1.14 0.48
Zn 2.16 -1.39 -3.52
Zn 2.38 0.67 1.27
O 3.40 0.46 -1.23
Zn 5.01 -1.66 -2.86
Zn 4.17 -0.94 -0.10
Zn 4.78 1.32 -2.09
O 3.69 -2.13 -3.99
O 5.48 -1.93 -0.97
O 6.18 -0.01 -2.83
O 3.97 -0.13 1.65
O 8.62 1.82 -4.48
O 6.08 2.66 -2.29
Zn 6.70 -0.46 -1.00
Zn 5.54 0.92 1.75
Zn 7.15 1.53 -3.47
Zn 6.72 2.82 -0.56
O 6.67 0.96 0.22
O 5.93 2.34 2.97
Zn 5.44 2.41 4.73
Zn 6.70 3.54 1.68